Computed bonds broken and formed (gas phase, 298.15 K, bond dissociation enthalpies in kJ/mol, ±3 kJ/mol)

CCc1ccc2ccc(NC(C)=O)cc2n1 + bromine (BrBr) -> CC(=O)Nc1ccc2ccc(C(C)Br)nc2c1 + hydrogen bromide (Br); broken C-H in CCc1ccc2ccc(NC(C)=O)cc2n1 363.6, Br-Br in bromine (BrBr) 192.5; formed C-Br in CC(=O)Nc1ccc2ccc(C(C)Br)nc2c1 243.2, H-Br in hydrogen bromide (Br) 364.7; ΔH 556.1 - 607.9 = -51.8 kJ/mol